Bond dissociation enthalpy by substituent, computed (isolated molecules, 298.15 K, from a machine-learned potential, ±2 kJ/mol):

substituent: molecule, product, bond dissociation enthalpy (kJ/mol)
phenyl: CCc1ccc2ccc(-c3ccccc3)cc2n1, CCc1ccc2[c]cc(-c3ccccc3)cc2n1 + [H], 471.5
cyano: CCc1ccc2ccc(C#N)cc2n1, CCc1ccc2[c]cc(C#N)cc2n1 + [H], 474.2
methylthio: CCc1ccc2ccc(SC)cc2n1, CCc1ccc2[c]cc(SC)cc2n1 + [H], 471.6
amino: CCc1ccc2ccc(N)cc2n1, CCc1ccc2[c]cc(N)cc2n1 + [H], 471.4
trifluoromethyl: CCc1ccc2ccc(C(F)(F)F)cc2n1, CCc1ccc2[c]cc(C(F)(F)F)cc2n1 + [H], 474.0

trifluoromethyl: CC(=O)C(O)C(=O)OCC(F)(F)F, CC(=O)C(O)C(=O)O[CH]C(F)(F)F + [H], 421.4
acetoxy: CC(=O)OCOC(=O)C(O)C(C)=O, CC(=O)O[CH]OC(=O)C(O)C(C)=O + [H], 423.1
cyano: CC(=O)C(O)C(=O)OCC#N, CC(=O)C(O)C(=O)O[CH]C#N + [H], 384.9
nitro: CC(=O)C(O)C(=O)OC[N+](=O)[O-], CC(=O)C(O)C(=O)O[CH][N+](=O)[O-] + [H], 417.7
ethyl: CCCOC(=O)C(O)C(C)=O, CC[CH]OC(=O)C(O)C(C)=O + [H], 414.1

aminomethyl: NCCNC(=O)NCCl, NCCNC(=O)N[CH]Cl + [H], 400.7
bromo: O=C(NCCl)NCBr, O=C(N[CH]Cl)NCBr + [H], 399.7
dimethylamino: CN(C)CNC(=O)NCCl, CN(C)CNC(=O)N[CH]Cl + [H], 396.9
phenyl: O=C(NCCl)NCc1ccccc1, O=C(N[CH]Cl)NCc1ccccc1 + [H], 400.0
trifluoromethyl: O=C(NCCl)NCC(F)(F)F, O=C(N[CH]Cl)NCC(F)(F)F + [H], 402.5